Proton affinities, calculated (gas phase, 298.15 K, from a machine-learned potential, ±1.8 kJ/mol)

NCC1NC1CF

ion formed: atom; proton affinity (kJ/mol)
NCC1[NH2+]C1CF: N; 953
[NH3+]CC1NC1CF: N; 932

O=C(O)C1NC1Cl

O=C(O)C1[NH2+]C1Cl: N; 855
OC(=[OH+])C1NC1Cl: O; 809

O=C(O)C1NC1S

O=C(O)C1[NH2+]C1S: N; 877
OC(=[OH+])C1NC1S: O; 823
O=C(O)C1NC1[SH2+]: S; 766

O=CC1NC1C1CCC1

O=CC1[NH2+]C1C1CCC1: N; 910
[OH+]=CC1NC1C1CCC1: O; 838